A relaxed molecule, computed positions (Å). Atoms in the order of the SMILES, hydrogens last

## O=[N+]([O-])c1ccc(/C=N/Cc2ccncc2)cc1

atom x y z
O1 -2.948 -3.707 3.940
N2 -3.378 -3.568 2.804
O3 -4.447 -4.005 2.405
C4 -2.548 -2.820 1.850
C5 -3.018 -2.640 0.560
C6 -2.224 -1.935 -0.334
C7 -0.989 -1.424 0.063
C8 -0.172 -0.683 -0.911
N9 0.952 -0.180 -0.599
C10 1.674 0.519 -1.639
C11 1.991 1.943 -1.255
C12 2.875 2.690 -2.029
C13 3.134 4.007 -1.680
N14 2.582 4.619 -0.627
C15 1.740 3.893 0.109
C16 1.413 2.567 -0.158
C17 -0.543 -1.622 1.373
C18 -1.324 -2.322 2.276
H19 -3.975 -3.047 0.277
H20 -2.567 -1.780 -1.348
H21 -0.589 -0.589 -1.921
H22 2.615 -0.010 -1.802
H23 1.127 0.518 -2.591
H24 3.360 2.255 -2.894
H25 3.818 4.602 -2.270
H26 1.301 4.396 0.961
H27 0.728 2.034 0.484
H28 0.418 -1.223 1.663
H29 -1.005 -2.491 3.293

Double bonds: O1=N2, C8=N9
Aromatic bonds: C4:C5, C4:C18, C5:C6, C6:C7, C7:C17, C11:C12, C11:C16, C12:C13, C13:N14, N14:C15, C15:C16, C17:C18

C8=N9 E: C7 and C10 on opposite sides